Conformers (calculated, isolated molecules, atoms numbered as in the SMILES, hydrogens last, ±0.1 kcal/mol):

**C#CC/C=C/OCC(=C)CN**

conformer: shape, relative energy (kcal/mol)
- 1: C2-C3-C4-C5 121°; C4-C5-O6-C7 1°; C5-O6-C7-C8 179°; O6-C7-C8-C9 3°; C7-C8-C10-N11 -59°, 0.00
- 2: C2-C3-C4-C5 122°; C4-C5-O6-C7 0°; C5-O6-C7-C8 -177°; O6-C7-C8-C9 -134°; C7-C8-C10-N11 53°, 0.08
- 3: C2-C3-C4-C5 0°; C4-C5-O6-C7 1°; C5-O6-C7-C8 177°; O6-C7-C8-C9 131°; C7-C8-C10-N11 82°, 0.11
- 4: C2-C3-C4-C5 119°; C4-C5-O6-C7 1°; C5-O6-C7-C8 177°; O6-C7-C8-C9 124°; C7-C8-C10-N11 -172°, 0.24
- 5: C2-C3-C4-C5 -122°; C4-C5-O6-C7 -2°; C5-O6-C7-C8 81°; O6-C7-C8-C9 13°; C7-C8-C10-N11 70°, 0.27

**C=C[C@@H]1C(=O)N[C@@H]1CC**

- 1: C1-C2-C3-C4 -132°; N6-C7-C8-C9 70°, 0.00
- 2: C1-C2-C3-C4 -3°; N6-C7-C8-C9 178°, 0.01
- 3: C1-C2-C3-C4 -126°; N6-C7-C8-C9 -178°, 0.06

**C[Si](C)(C)[C@@H](C=O)c1ccccc1**

- 1: C1-Si2-C5-C6 -172°; Si2-C5-C6-O7 -77°; Si2-C5-C8-C9 105°, 0.00
- 2: C1-Si2-C5-C6 55°; Si2-C5-C6-O7 94°; Si2-C5-C8-C9 -80°, 0.08

**O=NO[C@@H]1CCC[C@H](CO)C1**

- 1: O1-N2-O3-C4 178°; N2-O3-C4-C5 -87°; C7-C8-C9-O10 175°; C8-C9-O10-H22 179°; O3 on C4 equatorial; C9 on C8 equatorial, 0.00
- 2: O1-N2-O3-C4 -177°; N2-O3-C4-C5 -147°; C7-C8-C9-O10 175°; C8-C9-O10-H22 179°; O3 on C4 equatorial; C9 on C8 equatorial, 0.04
- 3: O1-N2-O3-C4 178°; N2-O3-C4-C5 -89°; C7-C8-C9-O10 59°; C8-C9-O10-H22 68°; O3 on C4 equatorial; C9 on C8 equatorial, 0.24
- 4: O1-N2-O3-C4 -177°; N2-O3-C4-C5 -148°; C7-C8-C9-O10 177°; C8-C9-O10-H22 -67°; O3 on C4 equatorial; C9 on C8 equatorial, 0.28
- 5: O1-N2-O3-C4 177°; N2-O3-C4-C5 -87°; C7-C8-C9-O10 177°; C8-C9-O10-H22 -68°; O3 on C4 equatorial; C9 on C8 equatorial, 0.29

**CC(=O)N[C@@H]1CC[C@@]2(NC(=O)c3ncccc3C)NCS[C@H]2C1**

- 1: C1-C2-N4-C5 179°; C2-N4-C5-C6 -75°; C7-C8-N9-C10 172°; C8-N9-C10-O11 1°; N9-C10-C12-N13 -1°; N4 on C5 equatorial; N9 on C8 axial; N19 on C8 equatorial; S21 on C22 axial; hydrogen bond N19-H···O11 2.14 Å, 0.00
- 2: C1-C2-N4-C5 177°; C2-N4-C5-C6 62°; C7-C8-N9-C10 174°; C8-N9-C10-O11 -4°; N9-C10-C12-N13 1°; N4 on C5 equatorial; N9 on C8 axial; N19 on C8 equatorial; S21 on C22 axial; hydrogen bond N19-H···O11 2.12 Å, 0.84
- 3: C1-C2-N4-C5 179°; C2-N4-C5-C6 -162°; C7-C8-N9-C10 49°; C8-N9-C10-O11 -5°; N9-C10-C12-N13 -2°; N4 on C5 equatorial; N9 on C8 axial; N19 on C8 equatorial; S21 on C22 axial; hydrogen bond N9-H···N13 2.05 Å, 4.02
- 4: C1-C2-N4-C5 -177°; C2-N4-C5-C6 62°; C7-C8-N9-C10 46°; C8-N9-C10-O11 5°; N9-C10-C12-N13 -2°; N4 on C5 equatorial; N9 on C8 axial; N19 on C8 equatorial; S21 on C22 axial; hydrogen bond N9-H···N13 2.05 Å, 4.70
- 5: C1-C2-N4-C5 -179°; C2-N4-C5-C6 -162°; C7-C8-N9-C10 60°; C8-N9-C10-O11 -14°; N9-C10-C12-N13 -8°; hydrogen bond N9-H···N13 2.07 Å, 5.05

**CC(=O)N[C@@H]1CC[C@]2(NC(=O)c3ncccc3C)NCS[C@@H]2C1**

- 1: C1-C2-N4-C5 -177°; C2-N4-C5-C6 -157°; C7-C8-N9-C10 -73°; C8-N9-C10-O11 8°; N9-C10-C12-N13 7°; N4 on C5 equatorial; N9 on C8 equatorial; N19 on C8 axial; S21 on C22 equatorial; hydrogen bond N19-H···O11 2.23 Å, 0.00
- 2: C1-C2-N4-C5 180°; C2-N4-C5-C6 61°; C7-C8-N9-C10 68°; C8-N9-C10-O11 1°; N9-C10-C12-N13 3°; N4 on C5 equatorial; N9 on C8 equatorial; N19 on C8 axial; S21 on C22 equatorial, 1.84
- 3: C1-C2-N4-C5 -178°; C2-N4-C5-C6 -161°; C7-C8-N9-C10 67°; C8-N9-C10-O11 2°; N9-C10-C12-N13 7°; N4 on C5 equatorial; N9 on C8 equatorial; N19 on C8 axial; S21 on C22 equatorial, 1.93
- 4: C1-C2-N4-C5 178°; C2-N4-C5-C6 -79°; C7-C8-N9-C10 -59°; C8-N9-C10-O11 14°; N9-C10-C12-N13 8°; N4 on C5 equatorial; N9 on C8 equatorial; N19 on C8 axial; S21 on C22 equatorial; hydrogen bond N9-H···N13 2.08 Å, 3.22
- 5: C1-C2-N4-C5 -178°; C2-N4-C5-C6 -78°; C7-C8-N9-C10 -72°; C8-N9-C10-O11 4°; N9-C10-C12-N13 4°; hydrogen bond N19-H···O11 2.24 Å, 3.35